**Isomers of C14H18OS2, calculated (isolated molecules, 298.15 K, ±0.012 eV)**

isomer: relative enthalpy (eV)
- c1ccc(S[C@H]2OCCC[C@H]3SCC[C@H]32)cc1: 0.158
- c1ccc(S[C@H]2OCCC[C@H]3SCC[C@@H]32)cc1: 0.000
- c1ccc(S[C@H]2OCCC[C@@H]3SCC[C@@H]32)cc1: 0.092
- c1ccc(S[C@H]2OCCC[C@@H]3SCC[C@H]32)cc1: 0.189